Calculated conformers (gas phase, atoms numbered as in the SMILES, hydrogens last, ±0.1 kcal/mol)

O=C(O)[C@H]1CC[C@@H](Cc2ccccc2)CC1:

conformer: shape, energy above the lowest (kcal/mol)
1: O1-C2-O3-H17 -1°; O1-C2-C4-C5 -12°; C6-C7-C8-C9 70°; C7-C8-C9-C10 91°; C2 on C4 equatorial; C8 on C7 axial, 0.00
2: O1-C2-O3-H17 -1°; O1-C2-C4-C5 -14°; C6-C7-C8-C9 -171°; C7-C8-C9-C10 70°, 0.88
3: O1-C2-O3-H17 1°; O1-C2-C4-C5 -95°; C6-C7-C8-C9 -57°; C7-C8-C9-C10 103°, 0.97
4: O1-C2-O3-H17 -1°; O1-C2-C4-C5 -13°; C6-C7-C8-C9 -172°; C7-C8-C9-C10 -105°, 1.04
5: O1-C2-O3-H17 1°; O1-C2-C4-C5 133°; C6-C7-C8-C9 -172°; C7-C8-C9-C10 75°, 1.67

O=C[C@H]1CC[C@@H](Cc2ccccc2)CC1:

1: O1-C2-C3-C4 8°; C5-C6-C7-C8 -174°; C6-C7-C8-C9 73°; C2 on C3 axial; C7 on C6 equatorial, 0.00
2: O1-C2-C3-C4 9°; C5-C6-C7-C8 -63°; C6-C7-C8-C9 -75°; C2 on C3 axial; C7 on C6 equatorial, 0.11
3: O1-C2-C3-C4 11°; C5-C6-C7-C8 66°; C6-C7-C8-C9 92°; C2 on C3 axial; C7 on C6 equatorial, 0.95
4: O1-C2-C3-C4 -2°; C5-C6-C7-C8 -175°; C6-C7-C8-C9 -107°; C2 on C3 equatorial; C7 on C6 axial, 1.14
5: O1-C2-C3-C4 -122°; C5-C6-C7-C8 -173°; C6-C7-C8-C9 75°; C2 on C3 equatorial; C7 on C6 axial, 1.17

O=C[C@H]1CC[C@H](F)CC1:

1: O1-C2-C3-C4 -128°; C2 on C3 axial; F7 on C6 axial, 0.00
2: O1-C2-C3-C4 0°; C2 on C3 equatorial; F7 on C6 equatorial, 0.26
3: O1-C2-C3-C4 119°; C2 on C3 axial; F7 on C6 axial, 2.89
4: O1-C2-C3-C4 -6°, 5.08
5: O1-C2-C3-C4 119°, 5.96